Bond dissociation enthalpies (computed, isolated molecules, 298.15 K, from a machine-learned potential, ±0.02 eV)

COC(=O)C1CC(SC)CCC1=O

bond,radicals formed,bond dissociation enthalpy (eV)
C-O,C[O] (methoxy radical) + CSC1CCC(=O)C([C]=O)C1,4.400
C-H,[CH2]OC(=O)C1CC(SC)CCC1=O + [H] (hydrogen atom),4.326
C-H,COC(=O)C1[CH]C(SC)CCC1=O + [H] (hydrogen atom),4.249
C-H,COC(=O)C1CC(SC)[CH]CC1=O + [H] (hydrogen atom),4.239
C-H,[CH2]SC1CCC(=O)C(C(=O)OC)C1 + [H] (hydrogen atom),4.105
C-H,COC(=O)C1C[C](SC)CCC1=O + [H] (hydrogen atom),4.020
C-H,COC(=O)C1CC(SC)C[CH]C1=O + [H] (hydrogen atom),4.018
C-H,COC(=O)[C]1CC(SC)CCC1=O + [H] (hydrogen atom),4.004
C-O,[CH3] (methyl radical) + CSC1CCC(=O)C(C([O])=O)C1,3.863
C-C,CO[C]=O + CSC1C[CH]C(=O)CC1,3.639
C-S,COC(=O)C1CC([S])CCC1=O + [CH3] (methyl radical),3.215
C-S,COC(=O)C1C[CH]CCC1=O + C[S],3.149

CN(C)CC=CC(=O)CC(C)(C)C

bond,radicals formed,bond dissociation enthalpy (eV)
C-H,CN(C)CC=[C]C(=O)CC(C)(C)C + [H] (hydrogen atom),4.683
C-H,CN(C)C[C]=CC(=O)CC(C)(C)C + [H] (hydrogen atom),4.673
C-H,[CH2]C(C)(C)CC(=O)C=CCN(C)C + [H] (hydrogen atom),4.433
C-C,[CH]=CCN(C)C + CC(C)(C)C[C]=O,4.136
C-C,[CH2]N(C)C + [CH]=CC(=O)CC(C)(C)C,4.033
C-H,[CH2]N(C)CC=CC(=O)CC(C)(C)C + [H] (hydrogen atom),4.032
C-H,CN(C)CC=CC(=O)[CH]C(C)(C)C + [H] (hydrogen atom),3.985
C-C,C[C](C)CC(=O)C=CCN(C)C + [CH3] (methyl radical),3.735
C-C,CN(C)CC=C[C]=O + [CH2]C(C)(C)C,3.599
C-C,[CH2]C(=O)C=CCN(C)C + C[C](C)C (tert-butyl radical),3.481
C-N,[CH3] (methyl radical) + C[N]CC=CC(=O)CC(C)(C)C,3.421
C-H,CN(C)[CH]C=CC(=O)CC(C)(C)C + [H] (hydrogen atom),3.172
C-N,C[N]C + [CH2]C=CC(=O)CC(C)(C)C,2.688

NC(C(=O)OC[N+](=O)[O-])[N+](=O)[O-]

bond,radicals formed,bond dissociation enthalpy (eV)
N-H,[NH]C(C(=O)OC[N+](=O)[O-])[N+](=O)[O-] + [H] (hydrogen atom),4.618
C-H,NC(C(=O)O[CH][N+](=O)[O-])[N+](=O)[O-] + [H] (hydrogen atom),4.399
C-O,NC([C]=O)[N+](=O)[O-] + [O]C[N+](=O)[O-],4.293
C-N,[NH2] (amino radical) + O=C([CH][N+](=O)[O-])OC[N+](=O)[O-],3.915
C-O,NC(C([O])=O)[N+](=O)[O-] + [CH2][N+](=O)[O-],3.887
C-H,N[C](C(=O)OC[N+](=O)[O-])[N+](=O)[O-] + [H] (hydrogen atom),3.510
C-C,N[CH][N+](=O)[O-] + O=[C]OC[N+](=O)[O-],3.269
C-N,[CH2]OC(=O)C(N)[N+](=O)[O-] + O=[N+][O-],2.494
C-N,N[CH]C(=O)OC[N+](=O)[O-] + O=[N+][O-],1.645

NC(=O)c1cc[nH]c(=O)c1

bond,radicals formed,bond dissociation enthalpy (eV)
C-H,NC(=O)c1[c]c(=O)[nH]cc1 + [H] (hydrogen atom),5.122
C-H,NC(=O)c1[c]c[nH]c(=O)c1 + [H] (hydrogen atom),4.997
C-H,NC(=O)c1c[c][nH]c(=O)c1 + [H] (hydrogen atom),4.862
N-H,[NH]C(=O)c1cc[nH]c(=O)c1 + [H] (hydrogen atom),4.813
C-N,[NH2] (amino radical) + O=[C]c1cc[nH]c(=O)c1,4.256
C-C,N[C]=O + O=c1c[c]cc[nH]1,4.197
N-H,NC(=O)C1=CC(=O)[N]C=C1 + [H] (hydrogen atom),4.195

NNc1nnnn1CO

bond,radicals formed,bond dissociation enthalpy (eV)
O-H,NNc1nnnn1C[O] + [H] (hydrogen atom),4.676
C-N,[NH]N + OCn1[c]nnn1,4.181
C-H,NNc1nnnn1[CH]O + [H] (hydrogen atom),4.101
C-O,[CH2]n1nnnc1NN + [OH] (hydroxyl radical),4.041
N-H,[NH]Nc1nnnn1CO + [H] (hydrogen atom),3.546
C-N,NNC1=NN=N[N]1 + [CH2]O,3.492
N-H,N[N]c1nnnn1CO + [H] (hydrogen atom),3.265
N-N,[NH2] (amino radical) + [NH]c1nnnn1CO,2.474